**Conformers (computed, isolated molecules, atoms numbered as in the SMILES, hydrogens last, ±0.1 kcal/mol)**

**C(=C/C1CCCC1)/NN[C@@]12CCCS[C@@H]1CCC2**

conformer: shape | energy above the lowest (kcal/mol)
1: C1-C2-C3-C4 140°; C2-C1-N8-N9 -145°; C1-N8-N9-C10 -152°; N8-N9-C10-C11 -58°; N9 on C10 equatorial; C18 on C10 axial; C16 on C15 equatorial | 0.00
2: C1-C2-C3-C4 -145°; C2-C1-N8-N9 146°; C1-N8-N9-C10 150°; N8-N9-C10-C11 57°; N9 on C10 equatorial; C18 on C10 axial; C16 on C15 equatorial | 0.31
3: C1-C2-C3-C4 -161°; C2-C1-N8-N9 -155°; C1-N8-N9-C10 97°; N8-N9-C10-C11 -71°; N9 on C10 equatorial; C18 on C10 axial; C16 on C15 equatorial | 0.41
4: C1-C2-C3-C4 146°; C2-C1-N8-N9 -145°; C1-N8-N9-C10 -154°; N8-N9-C10-C11 70°; N9 on C10 axial; C18 on C10 equatorial; C16 on C15 axial | 1.04
5: C1-C2-C3-C4 155°; C2-C1-N8-N9 -147°; C1-N8-N9-C10 -148°; N8-N9-C10-C11 66°; N9 on C10 equatorial; C18 on C10 axial; C16 on C15 equatorial | 1.27

**C(=C\C1CCCC1)/NN[C@@]12CCCS[C@H]1CCC2**

1: C1-C2-C3-C4 -125°; C2-C1-N8-N9 -20°; C1-N8-N9-C10 120°; N8-N9-C10-C11 157°; N9 on C10 axial; C18 on C10 equatorial; C16 on C15 equatorial | 0.00
2: C1-C2-C3-C4 -9°; C2-C1-N8-N9 -19°; C1-N8-N9-C10 110°; N8-N9-C10-C11 77°; N9 on C10 axial; C18 on C10 equatorial; C16 on C15 equatorial | 1.03
3: C1-C2-C3-C4 127°; C2-C1-N8-N9 18°; C1-N8-N9-C10 -138°; N8-N9-C10-C11 170°; N9 on C10 axial; C18 on C10 equatorial; C16 on C15 equatorial | 1.04
4: C1-C2-C3-C4 -125°; C2-C1-N8-N9 -21°; C1-N8-N9-C10 122°; N8-N9-C10-C11 158°; N9 on C10 axial; C18 on C10 equatorial; C16 on C15 equatorial | 1.08
5: C1-C2-C3-C4 -117°; C2-C1-N8-N9 142°; C1-N8-N9-C10 147°; N8-N9-C10-C11 56° | 3.95